## Reaction enthalpies from bond strengths (calculated, isolated molecules, 298.15 K, bond dissociation enthalpies in kJ/mol, ±2 kJ/mol)

CC(C)(Cl)CCN + chlorine, ClCl -> NCCl + CC(C)(Cl)CCl; broken C-C in CC(C)(Cl)CCN 339.9, Cl-Cl in chlorine, ClCl 242.0; formed C-Cl in NCCl 342.8, C-Cl in CC(C)(Cl)CCl 352.3; ΔH 581.9 - 695.1 = -113.2 kJ/mol

CS(=O)CC(=O)OC(=O)COc1ccccc1 + water, O -> CS(=O)CC(=O)OO + O=CCOc1ccccc1; broken O-C in CS(=O)CC(=O)OC(=O)COc1ccccc1 387.4, O-H in water, O 496.4; formed O-O in CS(=O)CC(=O)OO 199.4, C-H in O=CCOc1ccccc1 375.1; ΔH 883.8 - 574.5 = 309.3 kJ/mol